# Vibrations of CC(C)/C=N/OC(=O)CC(F)F, C7H11F2NO2 (calculated, isolated molecules, harmonic)

Vibrational wavenumbers, cm⁻¹: 15, 25, 55, 68, 88, 110, 168, 220, 230, 242, 251, 302, 356, 378, 456, 475, 492, 546, 567, 610, 756, 862, 907, 916, 938, 952, 966, 989, 1002, 1071, 1108, 1138, 1148, 1188, 1197, 1222, 1255, 1312, 1344, 1352, 1382, 1405, 1406, 1424, 1446, 1464, 1495, 1499, 1511, 1519, 1694, 1837, 3034, 3036, 3072, 3081, 3103, 3109, 3116, 3126, 3128, 3133, 3150
Zero-point energy: 113.6 kcal/mol
Entropy at 298.15 K (vibrations below 60 cm^-1 counted as 60): 487.8 J/(mol K)
Rotational constants (GHz): 2.757, 0.287, 0.281